Computed tautomeric equilibria (isolated molecules, 298.15 K, ±0.4 kcal/mol)

{"tautomer_a": "CC(=O)NN1CCC(C)CC1", "tautomer_b": "C=C(O)NN1CCC(C)CC1", "delta_h_a_to_b_kcal_per_mol": 21.3, "delta_g_a_to_b_kcal_per_mol": 22.3, "b_at_equilibrium": "<1"}
{"tautomer_a": "CC(=O)NN1CCC(C)CC1", "tautomer_b": "CC(O)=NN1CCC(C)CC1", "delta_h_a_to_b_kcal_per_mol": 9.1, "delta_g_a_to_b_kcal_per_mol": 9.5, "b_at_equilibrium": "<1"}
{"tautomer_a": "COc1cc(-c2ccccc2)n[nH]1", "tautomer_b": "COc1cc(-c2ccccc2)[nH]n1", "delta_h_a_to_b_kcal_per_mol": -1.9, "delta_g_a_to_b_kcal_per_mol": -2.0, "b_at_equilibrium": 97}
{"tautomer_a": "Sc1ccc(Cl)o1", "tautomer_b": "S=C1CC=C(Cl)O1", "delta_h_a_to_b_kcal_per_mol": 4.6, "delta_g_a_to_b_kcal_per_mol": 5.0, "b_at_equilibrium": "<1"}
{"tautomer_a": "O=[N+]([O-])c1cc(O)n[nH]1", "tautomer_b": "O=C1CC(=[N+]([O-])O)N=N1", "delta_h_a_to_b_kcal_per_mol": 25.0, "delta_g_a_to_b_kcal_per_mol": 24.9, "b_at_equilibrium": "<1"}
{"tautomer_a": "O=[N+]([O-])c1cc(O)n[nH]1", "tautomer_b": "O=[N+]([O-])C1C=C(O)N=N1", "delta_h_a_to_b_kcal_per_mol": 28.7, "delta_g_a_to_b_kcal_per_mol": 28.1, "b_at_equilibrium": "<1"}
{"tautomer_a": "O=[N+]([O-])c1cc(O)n[nH]1", "tautomer_b": "O=C1CC([N+](=O)[O-])N=N1", "delta_h_a_to_b_kcal_per_mol": 18.7, "delta_g_a_to_b_kcal_per_mol": 18.0, "b_at_equilibrium": "<1"}
{"tautomer_a": "O=[N+]([O-])c1cc(O)n[nH]1", "tautomer_b": "O=[N+]([O-])c1cc(O)[nH]n1", "delta_h_a_to_b_kcal_per_mol": 3.3, "delta_g_a_to_b_kcal_per_mol": 2.9, "b_at_equilibrium": "<1"}